# Acidities of CSC1CC(S)C(=O)O1, calculated (isolated molecules, 298.15 K, ±2 kJ/mol)

| ion formed | atom | deprotonation enthalpy (kJ/mol) |
| --- | --- | --- |
| CSC1CC([S-])C(=O)O1 | S | 1409.6 |
| CSC1C[C-](S)C(=O)O1 | C | 1473.6 |